# Bond strengths of FC(F)(F)Oc1cnco1 (computed, isolated molecules, 298.15 K, machine-learned potential, ±2 kJ/mol)

bond	radicals formed	bond dissociation enthalpy (kJ/mol)
C-O	F[C](F)F + [O]c1cnco1	254.4
C-O	[O]C(F)(F)F + [c]1cnco1	477.6
C-H	FC(F)(F)Oc1cn[c]o1 + hydrogen atom ([H])	501.8
C-H	FC(F)(F)Oc1[c]nco1 + hydrogen atom ([H])	506.8
C-F	fluorine atom ([F]) + F[C](F)Oc1cnco1	532.6